**Calculated conformers (isolated molecules, atoms numbered as in the SMILES, hydrogens last, ±0.4 kJ/mol)**

O/N=C/N(C1CCCCC1)[C@H](O)[C@@H]1CCCNCC1:

conformer: shape | energy above the lowest (kJ/mol)
- 1: H20-O1-N2-C3 177°; N2-C3-N4-C5 149°; C3-N4-C5-C6 -90°; C3-N4-C11-O12 54°; N4-C11-O12-H34 -61°; N4 on C5 equatorial; hydrogen bond O12-H···N2 2.07 Å | 0.0
- 2: H20-O1-N2-C3 174°; N2-C3-N4-C5 166°; C3-N4-C5-C6 64°; C3-N4-C11-O12 -134°; N4-C11-O12-H34 62°; N4 on C5 equatorial | 16.5
- 3: H20-O1-N2-C3 176°; N2-C3-N4-C5 161°; C3-N4-C5-C6 -89°; C3-N4-C11-O12 38°; N4-C11-O12-H34 -52°; N4 on C5 equatorial; hydrogen bond O12-H···N2 1.94 Å | 21.7
- 4: H20-O1-N2-C3 -178°; N2-C3-N4-C5 159°; C3-N4-C5-C6 -87°; C3-N4-C11-O12 36°; N4-C11-O12-H34 -51°; hydrogen bond O12-H···N2 1.92 Å | 32.5
- 5: H20-O1-N2-C3 -177°; N2-C3-N4-C5 -10°; C3-N4-C5-C6 -88°; C3-N4-C11-O12 34°; N4-C11-O12-H34 -177°; N4 on C5 equatorial | 33.9

O/N=C\N(C1CCCCC1)[C@H](O)[C@H]1CCCNCC1:

- 1: H20-O1-N2-C3 175°; N2-C3-N4-C5 -140°; C3-N4-C5-C6 -89°; C3-N4-C11-O12 -107°; N4-C11-O12-H34 66°; N4 on C5 equatorial; hydrogen bond O12-H···O1 2.26 Å | 0.0
- 2: H20-O1-N2-C3 178°; N2-C3-N4-C5 -105°; C3-N4-C5-C6 -41°; C3-N4-C11-O12 -109°; N4-C11-O12-H34 70°; N4 on C5 axial; hydrogen bond O12-H···O1 2.16 Å | 6.4
- 3: H20-O1-N2-C3 -173°; N2-C3-N4-C5 150°; C3-N4-C5-C6 -92°; C3-N4-C11-O12 69°; N4-C11-O12-H34 -66°; hydrogen bond O12-H···O1 1.86 Å | 8.1
- 4: H20-O1-N2-C3 176°; N2-C3-N4-C5 -146°; C3-N4-C5-C6 51°; C3-N4-C11-O12 168°; N4-C11-O12-H34 158°; N4 on C5 equatorial | 13.1

C=CC[C@H]1CC[C@@H]1c1cccs1:

- 1: C1-C2-C3-C4 115°; C2-C3-C4-C5 68°; C6-C7-C8-C9 131° | 0.0
- 2: C1-C2-C3-C4 -5°; C2-C3-C4-C5 180°; C6-C7-C8-C9 139° | 1.0
- 3: C1-C2-C3-C4 -114°; C2-C3-C4-C5 71°; C6-C7-C8-C9 -50° | 1.4
- 4: C1-C2-C3-C4 -117°; C2-C3-C4-C5 -173°; C6-C7-C8-C9 -109° | 1.4
- 5: C1-C2-C3-C4 -120°; C2-C3-C4-C5 -172°; C6-C7-C8-C9 -58° | 1.7

CO[C@H]1CC[C@H](OC(F)(F)F)[C@@H]2CCCC[C@@H]21:

- 1: C1-O2-C3-C4 76°; C5-C6-O7-C8 110°; C6-O7-C8-F9 -178°; O2 on C3 equatorial; O7 on C6 equatorial; C13 on C12 axial; C16 on C17 equatorial; C6 on C12 equatorial; C3 on C17 axial | 0.0
- 2: C1-O2-C3-C4 77°; C5-C6-O7-C8 119°; C6-O7-C8-F9 60°; O2 on C3 equatorial; O7 on C6 equatorial; C13 on C12 axial; C16 on C17 equatorial; C6 on C12 equatorial; C3 on C17 axial | 0.1
- 3: C1-O2-C3-C4 74°; C5-C6-O7-C8 66°; C6-O7-C8-F9 163°; O2 on C3 equatorial; O7 on C6 equatorial; C13 on C12 axial; C16 on C17 equatorial; C6 on C12 equatorial; C3 on C17 axial | 3.8
- 4: C1-O2-C3-C4 -64°; C5-C6-O7-C8 132°; C6-O7-C8-F9 -62°; O2 on C3 equatorial; O7 on C6 equatorial; C13 on C12 axial; C16 on C17 equatorial; C6 on C12 equatorial; C3 on C17 axial | 8.1
- 5: C1-O2-C3-C4 81°; C5-C6-O7-C8 138°; C6-O7-C8-F9 55° | 25.2

CO[C@H]1CC[C@@H](OC(F)(F)F)[C@H]2CCCC[C@H]21:

- 1: C1-O2-C3-C4 79°; C5-C6-O7-C8 -133°; C6-O7-C8-F9 -57°; O2 on C3 axial; O7 on C6 equatorial; C13 on C12 axial; C16 on C17 equatorial; C6 on C12 equatorial; C3 on C17 axial | 0.0
- 2: C1-O2-C3-C4 80°; C5-C6-O7-C8 -134°; C6-O7-C8-F9 -178° | 21.2
- 3: C1-O2-C3-C4 84°; C5-C6-O7-C8 -69°; C6-O7-C8-F9 -43° | 25.1
- 4: C1-O2-C3-C4 75°; C5-C6-O7-C8 -111°; C6-O7-C8-F9 -63° | 28.3
- 5: C1-O2-C3-C4 67°; C5-C6-O7-C8 -135°; C6-O7-C8-F9 -176° | 31.1

CC(=O)O[C@H]1C[C@H](N)CO1:

- 1: C1-C2-O4-C5 175°; C2-O4-C5-C6 162°; C6-C7-N8-H18 -61° | 0.0
- 2: C1-C2-O4-C5 178°; C2-O4-C5-C6 78°; C6-C7-N8-H18 59° | 1.5
- 3: C1-C2-O4-C5 177°; C2-O4-C5-C6 85°; C6-C7-N8-H18 -49° | 1.9
- 4: C1-C2-O4-C5 177°; C2-O4-C5-C6 84°; C6-C7-N8-H18 -180° | 4.7
- 5: C1-C2-O4-C5 -177°; C2-O4-C5-C6 -61°; C6-C7-N8-H18 -63° | 7.3